# Calculated heats of reaction (gas phase, 298.15 K, machine-learned potential, ±0.03 eV)

reaction: type | heat of reaction (eV) | Gibbs energy of reaction (eV)
- O=[N+]([O-])C1COOC1 + chlorine (ClCl) = O=[N+]([O-])C1(Cl)COOC1 + hydrogen chloride (Cl): chlorination of a saturated carbon | -1.031 | -0.999
- O=[N+]([O-])C1COOC1 + chlorine (ClCl) = O=[N+]([O-])C1COOC1Cl + hydrogen chloride (Cl): chlorination of a saturated carbon | -1.271 | -1.251
- O=[N+]([O-])C1COOC1 + 3 hydrogen ([H][H]) = NC1COOC1 + 2 water (O): reduction of the nitro group with hydrogen | -4.615 | -4.472